# Bond lengths and angles, computed (gas phase, atoms numbered as in the SMILES, hydrogens last)

## NC(=O)/N=C\C=C/Oc1ccccc1

bond: length (Å)
- N1-C2: 1.361
- C2=O3: 1.214
- C2-N4: 1.415
- N4=C5: 1.281
- C5-C6: 1.452
- C6=C7: 1.340
- C7-O8: 1.357
- O8-C9: 1.379
- C9:C10: 1.389
- C10:C11: 1.388
- C11:C12: 1.393
- C12:C13: 1.389
- C13:C14: 1.392
- C14:C9: 1.389

angle: value (degrees)
- N1-C2-O3: 123.8
- N1-C2-N4: 111.4
- O3-C2-N4: 124.8
- C2-N4-C5: 118.8
- N4-C5-C6: 127.4
- C5-C6-C7: 122.0
- C6-C7-O8: 122.0
- C7-O8-C9: 117.2
- O8-C9-C10: 116.5
- O8-C9-C14: 122.2
- C10-C9-C14: 121.2
- C9-C10-C11: 119.2
- C10-C11-C12: 120.4
- C11-C12-C13: 119.7

## C#CC[C@@](O)(OC)C(F)F

bond: length (Å)
- C1#C2: 1.205
- C2-C3: 1.459
- C3-C4: 1.530
- C4-O5: 1.395
- C4-O6: 1.397
- O6-C7: 1.422
- C4-C8: 1.532
- C8-F9: 1.353
- C8-F10: 1.353

angle: value (degrees)
- C1-C2-C3: 176.2
- C2-C3-C4: 110.2
- C3-C4-O5: 112.5
- C3-C4-O6: 105.8
- C3-C4-C8: 110.9
- O5-C4-O6: 112.6
- O5-C4-C8: 104.0
- O6-C4-C8: 111.1
- C4-O6-C7: 115.7
- C4-C8-F9: 110.3
- C4-C8-F10: 109.6
- F9-C8-F10: 107.5

## C[C@@H]1CCCS[C@@H]1S(C)(=O)=O

bond: length (Å)
- C1-C2: 1.526
- C2-C3: 1.529
- C3-C4: 1.524
- C4-C5: 1.519
- C5-S6: 1.811
- S6-C7: 1.806
- C7-S8: 1.807
- S8-C9: 1.769
- S8=O10: 1.437
- S8=O11: 1.436
- C7-C2: 1.542

angle: value (degrees)
- C1-C2-C3: 110.9
- C1-C2-C7: 113.7
- C3-C2-C7: 113.5
- C2-C3-C4: 113.5
- C3-C4-C5: 112.3
- C4-C5-S6: 112.1
- C5-S6-C7: 100.1
- S6-C7-S8: 111.4
- S6-C7-C2: 112.3
- S8-C7-C2: 114.5
- C7-S8-C9: 104.2
- C7-S8-O10: 109.1
- C7-S8-O11: 108.0
- C9-S8-O10: 108.1

## C[C@@H]1CCCS[C@H]1S(C)(=O)=O

bond: length (Å)
- C1-C2: 1.526
- C2-C3: 1.533
- C3-C4: 1.526
- C4-C5: 1.520
- C5-S6: 1.812
- S6-C7: 1.802
- C7-S8: 1.804
- S8-C9: 1.767
- S8=O10: 1.437
- S8=O11: 1.437
- C7-C2: 1.538

angle: value (degrees)
- C1-C2-C3: 112.2
- C1-C2-C7: 109.5
- C3-C2-C7: 113.0
- C2-C3-C4: 114.2
- C3-C4-C5: 111.8
- C4-C5-S6: 112.1
- C5-S6-C7: 100.2
- S6-C7-S8: 112.6
- S6-C7-C2: 115.0
- S8-C7-C2: 110.5
- C7-S8-C9: 103.9
- C7-S8-O10: 106.8
- C7-S8-O11: 109.7
- C9-S8-O10: 107.9

## C[C@@]1(NCc2cccc3nccnc23)CCC[C@@H]1C=O

bond: length (Å)
- C1-C2: 1.529
- C2-N3: 1.463
- N3-C4: 1.464
- C4-C5: 1.501
- C5:C6: 1.373
- C6:C7: 1.415
- C7:C8: 1.369
- C8:C9: 1.414
- C9:N10: 1.362
- N10:C11: 1.311
- C11:C12: 1.415
- C12:N13: 1.312
- N13:C14: 1.363
- C2-C15: 1.531
- C15-C16: 1.526
- C16-C17: 1.542
- C17-C18: 1.549
- C18-C19: 1.507
- C19=O20: 1.209
- C18-C2: 1.553
- C14:C5: 1.422
- C14:C9: 1.417

angle: value (degrees)
- C1-C2-N3: 113.8
- C1-C2-C15: 110.4
- C1-C2-C18: 110.1
- N3-C2-C15: 109.2
- N3-C2-C18: 110.0
- C15-C2-C18: 102.9
- C2-N3-C4: 115.4
- N3-C4-C5: 109.8
- C4-C5-C6: 121.8
- C4-C5-C14: 119.6
- C6-C5-C14: 118.6
- C5-C6-C7: 121.4
- C6-C7-C8: 120.8
- C7-C8-C9: 119.5

## N#CC[C@@H]1CC[C@@H]1[SiH3]

bond: length (Å)
- N1#C2: 1.156
- C2-C3: 1.463
- C3-C4: 1.523
- C4-C5: 1.540
- C5-C6: 1.543
- C6-C7: 1.559
- C7-Si8: 1.873
- C7-C4: 1.556

angle: value (degrees)
- N1-C2-C3: 177.8
- C2-C3-C4: 111.4
- C3-C4-C5: 118.0
- C3-C4-C7: 120.4
- C5-C4-C7: 88.8
- C4-C5-C6: 88.4
- C5-C6-C7: 88.6
- C6-C7-Si8: 112.0
- C6-C7-C4: 87.3
- Si8-C7-C4: 117.6